Calculated conformers (gas phase, atoms numbered as in the SMILES, hydrogens last, ±0.4 kJ/mol):

NCN1CC[C@H](F)C1

conformer: shape | relative energy (kJ/mol)
1: H9-N1-C2-N3 50°; N1-C2-N3-C4 -172° | 0.00
2: H9-N1-C2-N3 50°; N1-C2-N3-C4 68° | 0.42
3: H9-N1-C2-N3 60°; N1-C2-N3-C4 62° | 1.38
4: H9-N1-C2-N3 -173°; N1-C2-N3-C4 -174° | 2.07
5: H9-N1-C2-N3 -173°; N1-C2-N3-C4 66° | 2.62

19
NCN1CC[C@H](F)C1 conformer 1, 0.00 kJ/mol
N -2.6864 -0.7379 -0.3793
C -1.5772 -0.7185 0.5437
N -0.2782 -0.5029 -0.0723
C 0.8346 -0.6690 0.8576
C 1.9966 -0.1144 0.0508
C 1.3873 1.1180 -0.5994
F 1.6171 2.2284 0.2162
C -0.1178 0.8374 -0.6389
H -2.4842 -1.3684 -1.1440
H -2.8443 0.1778 -0.7757
H -1.5342 -1.6784 1.0585
H -1.7831 0.0564 1.2972
H 0.6944 -0.0816 1.7782
H 0.9481 -1.7167 1.1301
H 2.2776 -0.8301 -0.7207
H 2.8741 0.1473 0.6363
H 1.8143 1.3608 -1.5691
H -0.6094 1.6048 -0.0239
H -0.5294 0.8873 -1.6453

19
NCN1CC[C@H](F)C1 conformer 2, 0.42 kJ/mol
N -2.3542 -0.2403 1.5177
C -0.9736 0.1757 1.5311
N -0.1790 -0.2990 0.4094
C -0.5497 0.2905 -0.8710
C 0.6184 -0.0867 -1.7821
C 1.8087 -0.2410 -0.8287
F 2.2885 -1.5463 -0.8835
C 1.2301 0.0422 0.5454
H -2.4110 -1.2400 1.3765
H -2.8600 0.2020 0.7635
H -0.5045 -0.2007 2.4402
H -0.9545 1.2758 1.5780
H -1.5039 -0.0957 -1.2234
H -0.6322 1.3881 -0.7848
H 0.4481 -1.0515 -2.2542
H 0.7964 0.6523 -2.5594
H 2.6518 0.4035 -1.0691
H 1.3624 1.1146 0.7724
H 1.7181 -0.5434 1.3219

19
NCN1CC[C@H](F)C1 conformer 3, 1.38 kJ/mol
N -2.3476 -0.2753 -0.9194
C -1.4948 0.8939 -0.7772
N -0.1684 0.7320 -0.2110
C 0.7479 -0.1222 -0.9529
C 1.9235 -0.2090 0.0071
C 1.2290 -0.3945 1.3458
F 1.0163 -1.7615 1.5536
C -0.1267 0.2946 1.1834
H -2.5389 -0.7133 -0.0297
H -1.9272 -0.9708 -1.5193
H -1.3711 1.3314 -1.7673
H -2.0266 1.6185 -0.1611
H 0.3471 -1.1298 -1.1384
H 0.9958 0.3335 -1.9107
H 2.6160 -1.0230 -0.1917
H 2.4644 0.7367 0.0071
H 1.8030 -0.0416 2.1990
H -0.2469 1.1480 1.8506
H -0.8947 -0.4475 1.4320

19
NCN1CC[C@H](F)C1 conformer 4, 2.07 kJ/mol
N 2.2193 -1.3886 0.5915
C 0.7789 -1.3679 0.7703
N 0.2819 -0.0565 0.4367
C -1.1383 0.1174 0.7156
C -1.4243 1.4426 0.0292
C -0.6433 1.3170 -1.2705
F -1.4864 0.8067 -2.2627
C 0.4547 0.2921 -0.9762
H 2.5779 -2.3265 0.7018
H 2.6586 -0.8036 1.2896
H 0.3524 -2.1390 0.1090
H 0.4506 -1.5868 1.7925
H -1.7475 -0.6828 0.2667
H -1.3196 0.1290 1.7890
H -1.0122 2.2565 0.6245
H -2.4762 1.6359 -0.1650
H -0.2692 2.2644 -1.6501
H 0.2847 -0.5736 -1.6303
H 1.4580 0.6637 -1.1617

NNc1cc(NCNC(=O)c2ccccc2)on1

1: H19-N1-N2-C3 29°; N1-N2-C3-C4 -167°; C4-C5-N6-C7 160°; C5-N6-C7-N8 -59°; N6-C7-N8-C9 -65° | 0.00
2: H19-N1-N2-C3 28°; N1-N2-C3-C4 -169°; C4-C5-N6-C7 -25°; C5-N6-C7-N8 -65°; N6-C7-N8-C9 -68° | 5.04
3: H19-N1-N2-C3 -31°; N1-N2-C3-C4 -37°; C4-C5-N6-C7 157°; C5-N6-C7-N8 -57°; N6-C7-N8-C9 -64° | 7.42
4: H19-N1-N2-C3 -29°; N1-N2-C3-C4 167°; C4-C5-N6-C7 11°; C5-N6-C7-N8 -81°; N6-C7-N8-C9 113° | 9.86

CC(C)(C)/C(=C\OC(F)(F)F)c1ccnc(O)c1

1: C1-C2-C5-C6 61°; C5-C6-O7-C8 -167°; C6-O7-C8-F9 -60°; C2-C5-C12-C13 74°; N15-C16-O17-H31 0° | 0.00
2: C1-C2-C5-C6 177°; C5-C6-O7-C8 -169°; C6-O7-C8-F9 61°; C2-C5-C12-C13 -71°; N15-C16-O17-H31 0° | 0.10
3: C1-C2-C5-C6 178°; C5-C6-O7-C8 176°; C6-O7-C8-F9 60°; C2-C5-C12-C13 -91°; N15-C16-O17-H31 0° | 0.63
4: C1-C2-C5-C6 -130°; C5-C6-O7-C8 -171°; C6-O7-C8-F9 -60°; C2-C5-C12-C13 84°; N15-C16-O17-H31 0° | 3.60

C=C[C@H](CC)S/C=C/C(C)=O

1: C1-C2-C3-C4 -126°; C2-C3-C4-C5 65°; C2-C3-S6-C7 -62°; C3-S6-C7-C8 -176°; C7-C8-C9-C10 180° | 0.00
2: C1-C2-C3-C4 -125°; C2-C3-C4-C5 65°; C2-C3-S6-C7 -60°; C3-S6-C7-C8 -177°; C7-C8-C9-C10 -1° | 0.59
3: C1-C2-C3-C4 -126°; C2-C3-C4-C5 173°; C2-C3-S6-C7 -63°; C3-S6-C7-C8 179°; C7-C8-C9-C10 179° | 1.85
4: C1-C2-C3-C4 -124°; C2-C3-C4-C5 174°; C2-C3-S6-C7 -60°; C3-S6-C7-C8 -175°; C7-C8-C9-C10 -1° | 2.24
5: C1-C2-C3-C4 -121°; C2-C3-C4-C5 -60°; C2-C3-S6-C7 -64°; C3-S6-C7-C8 -180°; C7-C8-C9-C10 -1° | 5.29

C=C[C@H](CC)S/C=C\C(C)=O

1: C1-C2-C3-C4 -124°; C2-C3-C4-C5 64°; C2-C3-S6-C7 -62°; C3-S6-C7-C8 -177°; C7-C8-C9-C10 0° | 0.00
2: C1-C2-C3-C4 -124°; C2-C3-C4-C5 172°; C2-C3-S6-C7 -63°; C3-S6-C7-C8 -178°; C7-C8-C9-C10 0° | 1.81
3: C1-C2-C3-C4 8°; C2-C3-C4-C5 174°; C2-C3-S6-C7 62°; C3-S6-C7-C8 173°; C7-C8-C9-C10 4° | 3.29
4: C1-C2-C3-C4 -123°; C2-C3-C4-C5 67°; C2-C3-S6-C7 -168°; C3-S6-C7-C8 -176°; C7-C8-C9-C10 1° | 6.84

C=C[C@H](CCCO)CC(C)(C)C

1: C1-C2-C3-C4 -109°; C2-C3-C4-C5 64°; C3-C4-C5-C6 178°; C4-C5-C6-O7 -63°; C5-C6-O7-H23 180° | 0.00
2: C1-C2-C3-C4 -112°; C2-C3-C4-C5 60°; C3-C4-C5-C6 60°; C4-C5-C6-O7 56°; C5-C6-O7-H23 180° | 0.17
3: C1-C2-C3-C4 -109°; C2-C3-C4-C5 63°; C3-C4-C5-C6 176°; C4-C5-C6-O7 179°; C5-C6-O7-H23 179° | 1.84
4: C1-C2-C3-C4 -112°; C2-C3-C4-C5 166°; C3-C4-C5-C6 -179°; C4-C5-C6-O7 -180°; C5-C6-O7-H23 -179° | 4.57
5: C1-C2-C3-C4 -98°; C2-C3-C4-C5 -65°; C3-C4-C5-C6 176°; C4-C5-C6-O7 64°; C5-C6-O7-H23 -67° | 6.03